**Computed electron affinities of radicals (isolated molecules, 298.15 K, ±1.9 kJ/mol)**

radical,anion,electron affinity (kJ/mol)
[NH]CCOC=CS,[NH-]CCOC=CS,104
NCCOC=C[S],NCCOC=C[S-],198
[CH2]C(=O)OCOC=C,C=COCOC([CH2-])=O,210
[O]C=Cc1ccncc1,[O-]C=Cc1ccncc1,249
[C]#CC1C=COC=C1,[C-]#CC1C=COC=C1,295
C#CCC(C)(C)C([NH])=O,C#CCC(C)(C)C([NH-])=O,295
[NH]C(=O)NCCl,[NH-]C(=O)NCCl,298
[C]#CCC(C)(C)C(N)=O,[C-]#CCC(C)(C)C(N)=O,341